**Calculated vibrations of C=C[C@H](F)O/C=C\S(C)(=O)=O, C6H9FO3S (gas phase, harmonic)**

Vibrational wavenumbers, cm⁻¹: 53, 64, 95, 123, 144, 190, 211, 236, 272, 299, 344, 411, 415, 476, 536, 543, 577, 644, 721, 734, 795, 845, 954, 960, 981, 982, 997, 1018, 1025, 1049, 1097, 1168, 1190, 1256, 1316, 1351, 1365, 1372, 1390, 1427, 1459, 1467, 1467, 1679, 1695, 3063, 3112, 3148, 3168, 3183, 3186, 3199, 3239, 3248
Zero-point energy: 4.088 eV
Entropy at 298.15 K (vibrations below 60 cm^-1 counted as 60): 448.8 J/(mol K)
Rotational constants (GHz): 1.983, 0.563, 0.510